**Bonds broken and formed, calculated (isolated molecules, 298.15 K, bond dissociation enthalpies in kcal/mol, ±0.5 kcal/mol)**

CCCSCOC + hydrogen ([H][H]) -> COCSC + ethane (CC); broken C-C in CCCSCOC 82.2, H-H in hydrogen ([H][H]) 104.1; formed C-H in COCSC 94.6, C-H in ethane (CC) 101.0; ΔH 186.3 - 195.6 = -9.3 kcal/mol

CS(=O)(=O)CC(N)=S + chloromethane (CCl) -> methane (C) + CS(=O)(=O)C(Cl)C(N)=S; broken H-C in CS(=O)(=O)CC(N)=S 93.0, C-Cl in chloromethane (CCl) 83.6; formed H-C in methane (C) 104.7, C-Cl in CS(=O)(=O)C(Cl)C(N)=S 69.6; ΔH 176.6 - 174.3 = 2.3 kcal/mol